A distorted molecule, calculated positions (Å) and forces (eV/Å, ±0.009). Atoms in the order of the SMILES, hydrogens last

**NC[C@H]1C=CCC[C@H]1c1ccc([N+](=O)[O-])cc1**

Energy above the relaxed shape: 2.304 eV

33
positions, forces
N -1.312 2.192 -0.539 1.838 -1.843 1.887
C -1.305 1.520 0.808 -1.112 -1.482 -2.160
C -1.688 -0.035 0.604 2.773 1.262 1.506
C -3.022 -0.140 0.048 -2.443 -1.392 -0.382
C -3.284 -0.831 -1.100 -2.779 1.965 0.524
C -2.293 -1.267 -2.058 2.837 -3.797 4.032
C -0.902 -0.836 -1.678 0.913 4.914 -0.674
C -0.633 -0.893 -0.206 1.290 4.493 -0.213
C 0.861 -0.571 0.183 -3.908 -1.097 0.114
C 1.534 0.409 -0.422 1.967 2.763 -1.251
C 2.801 0.775 -0.002 3.347 -0.800 0.466
C 3.401 -0.001 1.067 -1.277 1.270 -1.119
N 4.766 0.345 1.506 -0.838 -1.831 1.362
O 5.336 1.212 0.890 0.821 0.361 0.097
O 5.201 -0.315 2.489 -0.218 1.319 -1.572
C 2.662 -0.967 1.751 -0.934 2.498 -3.723
C 1.384 -1.223 1.258 1.312 -0.220 1.061
H -2.184 2.157 -0.972 -1.690 -0.082 -0.532
H -1.056 3.115 -0.374 0.351 1.964 -0.056
H -2.023 1.958 1.483 -0.495 0.070 0.301
H -0.349 1.624 1.272 0.781 -0.013 -0.001
H -1.640 -0.428 1.654 -0.343 0.147 -0.699
H -3.882 0.179 0.722 1.105 -0.315 -1.090
H -4.359 -0.915 -1.472 1.409 0.068 0.851
H -2.269 -2.400 -2.041 -0.197 0.690 0.163
H -2.451 -1.110 -3.011 -1.330 1.468 -4.707
H -0.804 0.371 -1.926 -0.433 -2.828 0.395
H -0.042 -1.205 -2.216 -0.192 -0.846 -0.454
H -0.734 -1.829 0.081 -0.840 -4.621 1.581
H 1.118 1.034 -1.187 -0.434 -0.162 -0.383
H 3.542 1.466 -0.562 -1.855 -0.929 1.067
H 3.111 -1.415 2.515 1.351 -2.014 3.108
H 0.800 -1.917 1.783 -0.776 -0.981 0.499